## Computed bond lengths and angles (gas phase, atoms numbered as in the SMILES, hydrogens last)

### O=C1[C@H](CF)CC[C@H]1Oc1ccccc1

bond	length (Å)
O1=C2	1.205
C2-C3	1.531
C3-C4	1.511
C4-F5	1.392
C3-C6	1.537
C6-C7	1.539
C7-C8	1.515
C8-O9	1.425
O9-C10	1.371
C10:C11	1.390
C11:C12	1.395
C12:C13	1.387
C13:C14	1.393
C14:C15	1.385
C8-C2	1.534
C15:C10	1.394

angle	value (degrees)
O1-C2-C3	125.2
O1-C2-C8	126.6
C3-C2-C8	108.1
C2-C3-C4	109.7
C2-C3-C6	104.8
C4-C3-C6	114.2
C3-C4-F5	109.2
C3-C6-C7	104.9
C6-C7-C8	104.2
C7-C8-O9	106.4
C7-C8-C2	101.8
O9-C8-C2	108.8
C8-O9-C10	118.5
O9-C10-C11	124.5

### O=C1[C@H](CF)CC[C@@H]1Oc1ccccc1

bond	length (Å)
O1=C2	1.206
C2-C3	1.528
C3-C4	1.510
C4-F5	1.388
C3-C6	1.531
C6-C7	1.537
C7-C8	1.515
C8-O9	1.425
O9-C10	1.372
C10:C11	1.390
C11:C12	1.395
C12:C13	1.387
C13:C14	1.393
C14:C15	1.385
C8-C2	1.537
C15:C10	1.394

angle	value (degrees)
O1-C2-C3	125.4
O1-C2-C8	126.4
C3-C2-C8	108.2
C2-C3-C4	110.5
C2-C3-C6	104.9
C4-C3-C6	115.6
C3-C4-F5	109.4
C3-C6-C7	104.2
C6-C7-C8	103.8
C7-C8-O9	106.2
C7-C8-C2	102.2
O9-C8-C2	108.1
C8-O9-C10	118.8
O9-C10-C11	124.6

### O=C1[C@H](CF)CC[C@@H]1c1ccc([N+](=O)[O-])cc1

bond	length (Å)
O1=C2	1.203
C2-C3	1.531
C3-C4	1.512
C4-F5	1.395
C3-C6	1.533
C6-C7	1.535
C7-C8	1.534
C8-C9	1.498
C9:C10	1.397
C10:C11	1.386
C11:C12	1.387
C12-N13	1.467
N13=O14	1.222
N13-O15	1.222
C12:C16	1.384
C16:C17	1.389
C8-C2	1.529
C17:C9	1.393

angle	value (degrees)
O1-C2-C3	124.6
O1-C2-C8	126.3
C3-C2-C8	109.2
C2-C3-C4	108.9
C2-C3-C6	104.8
C4-C3-C6	114.4
C3-C4-F5	109.3
C3-C6-C7	105.1
C6-C7-C8	104.3
C7-C8-C9	115.8
C7-C8-C2	103.0
C9-C8-C2	114.2
C8-C9-C10	120.0
C8-C9-C17	120.9

### O=C1[C@H](CO)CC[C@@H]1C(F)(F)F

bond	length (Å)
O1=C2	1.207
C2-C3	1.518
C3-C4	1.521
C4-O5	1.410
C3-C6	1.526
C6-C7	1.536
C7-C8	1.534
C8-C9	1.511
C9-F10	1.329
C9-F11	1.344
C9-F12	1.339
C8-C2	1.538

angle	value (degrees)
O1-C2-C3	125.8
O1-C2-C8	124.8
C3-C2-C8	109.4
C2-C3-C4	111.7
C2-C3-C6	103.9
C4-C3-C6	116.0
C3-C4-O5	112.3
C3-C6-C7	104.4
C6-C7-C8	105.2
C7-C8-C9	112.5
C7-C8-C2	104.1
C9-C8-C2	110.5
C8-C9-F10	112.3
C8-C9-F11	111.4